Calculated positions (Å), relaxed molecules. Atoms in no particular order

atom x y z
O1 -1.341 2.331 -0.548
H2 1.202 -1.085 -1.990
O3 -0.771 -1.563 0.233
H4 -1.026 0.146 -1.787
F5 0.227 -4.110 0.791
F6 2.196 -3.840 1.602
F7 0.547 -2.725 2.405
C8 1.068 -3.222 1.298
H9 1.843 -0.071 -0.708
H10 -0.765 3.833 0.765
C11 -1.640 3.236 0.523
C12 -0.077 0.576 -1.469
H13 -2.446 3.861 0.157
C14 0.928 -0.498 -1.112
O15 1.389 -2.245 0.394
H16 -1.950 2.681 1.403
C17 0.367 -1.452 -0.099
O18 0.290 1.472 0.733
H19 0.292 1.187 -2.293
C20 -0.336 1.487 -0.296

Bonds of each atom but hydrogen, with their lengths:
O1: C11 1.434, C20 1.336
O3: C17 1.191
F5: C8 1.324
F6: C8 1.322
F7: C8 1.321
C8: F5 1.324, F6 1.322, F7 1.321, O15 1.369
C11: O1 1.434, H10 1.087, H13 1.084, H16 1.086
C12: H4 1.089, C14 1.514, H19 1.090, C20 1.508
C14: H2 1.091, H9 1.088, C12 1.514, C17 1.500
O15: C8 1.369, C17 1.384
C17: O3 1.191, C14 1.500, O15 1.384
O18: C20 1.205
C20: O1 1.336, C12 1.508, O18 1.205

Double bonds: O3=C17, O18=C20

SMILES: COC(=O)CCC(=O)OC(F)(F)F

Atoms in the order of the SMILES: C11, O1, C20, O18, C12, C14, C17, O3, O15, C8, F5, F7, F6

atom x y z
F1 0.535 3.037 2.618
F2 1.687 2.656 0.838
H3 -0.963 -1.275 1.349
C4 -0.214 1.321 1.224
C5 -0.322 -0.567 -2.204
S6 -1.498 -0.981 -0.912
C7 -0.300 -1.047 0.515
C8 0.638 -2.203 0.263
H9 0.223 -3.202 0.450
F10 -0.248 3.594 0.693
C11 0.452 2.650 1.339
H12 -0.902 -0.580 -3.124
H13 0.471 -1.309 -2.246
H14 1.376 0.349 0.253
C15 0.376 0.270 0.660
O16 -1.934 -2.371 -1.160
H17 -1.211 1.279 1.639
O18 1.757 -2.053 -0.165
H19 0.077 0.431 -2.030

Bonds of each atom but hydrogen, with their lengths:
F1: C11 1.339
F2: C11 1.333
C4: C11 1.491, C15 1.331, H17 1.081
C5: S6 1.795, H12 1.088, H13 1.087, H19 1.089
S6: C5 1.795, C7 1.864, O16 1.478
C7: H3 1.090, S6 1.864, C8 1.510, C15 1.487
C8: C7 1.510, H9 1.098, O18 1.207
F10: C11 1.341
C11: F1 1.339, F2 1.333, C4 1.491, F10 1.341
C15: C4 1.331, C7 1.487, H14 1.083
O16: S6 1.478
O18: C8 1.207

Double bonds: C4=C15, S6=O16, C8=O18

SMILES: C[S@@](=O)[C@@H](C=O)/C=C/C(F)(F)F

Atoms in the order of the SMILES: C5, S6, O16, C7, C8, O18, C15, C4, C11, F2, F1, F10